# Bond lengths and angles of C(=N\c1cncnc1)/c1ccoc1 (calculated, gas phase, atoms numbered as in the SMILES, hydrogens last)

bond: length (Å)
C1=N2: 1.279
N2-C3: 1.401
C3:C4: 1.393
C4:N5: 1.333
N5:C6: 1.331
C6:N7: 1.335
N7:C8: 1.330
C1-C9: 1.450
C9:C10: 1.436
C10:C11: 1.352
C11:O12: 1.363
O12:C13: 1.349
C8:C3: 1.394
C13:C9: 1.363

angle: value (degrees)
N2-C1-C9: 122.0
C1-N2-C3: 117.6
N2-C3-C4: 124.0
N2-C3-C8: 119.8
C4-C3-C8: 116.1
C3-C4-N5: 122.3
C4-N5-C6: 116.1
N5-C6-N7: 126.9
C6-N7-C8: 116.1
N7-C8-C3: 122.4
C1-C9-C10: 126.9
C1-C9-C13: 127.3
C10-C9-C13: 105.8
C9-C10-C11: 106.0